A relaxed molecule, calculated positions (Å). Atoms in the order of the SMILES, hydrogens last

Positions:
O1 2.451 0.557 1.100
C2 2.100 1.377 0.006
C3 1.206 0.674 -1.004
C4 -0.218 0.457 -0.507
N5 -0.206 -0.338 0.719
C6 -1.157 -1.126 1.010
C7 -2.430 -1.365 0.254
Cl8 -2.461 -3.057 -0.321
H9 1.636 0.115 1.373
H10 3.033 1.671 -0.472
H11 1.605 2.295 0.350
H12 1.653 -0.287 -1.267
H13 1.156 1.275 -1.915
H14 -0.821 0.002 -1.296
H15 -0.662 1.426 -0.263
H16 -1.055 -1.706 1.926
H17 -3.282 -1.247 0.918
H18 -2.552 -0.723 -0.608

SMILES: OCCC/N=C\CCl